Geometry (calculated, isolated molecules, Å, at the energy minimum)

C/N=C(\C)CCO, C5H11NO:

Rotational constants (GHz): 4.007, 1.849, 1.363

18
C/N=C(\C)CCO C5H11NO
H -0.2638 -1.3281 1.7413
H 0.8872 0.8193 -2.4590
H 1.2961 2.2896 -1.5748
C -1.4432 0.4709 1.6860
H -1.5607 -1.3609 0.5644
C 0.9834 -1.4704 -0.6855
N 0.2740 0.8747 -0.4442
H -1.5904 1.5648 0.1463
C -0.7914 -0.7171 1.0020
H 0.6325 -2.4343 -0.3266
O -2.2255 1.2391 0.7966
C 1.2226 1.2093 -1.4957
H 2.0360 -1.3687 -0.4164
C 0.1810 -0.3459 -0.0851
H -2.1116 0.1200 2.4704
H 0.9246 -1.4571 -1.7733
H 2.2183 0.8069 -1.2986
H -0.6691 1.0878 2.1522

C/N=C(/C)CCl, C4H8ClN:

Rotational constants (GHz): 3.629, 2.130, 1.511

14
C/N=C(/C)CCl C4H8ClN
H -0.7662 2.0001 0.5685
C -0.7983 1.2602 1.3705
Cl 0.3127 1.2148 -2.1587
H -0.5834 1.7614 2.3093
N 0.1726 0.1892 1.1858
H -1.5101 0.4424 -0.8940
C -0.5560 0.0039 -1.1628
H -0.7160 -0.8611 -1.7996
H 1.9151 -1.5366 0.7133
C 0.2801 -0.3555 0.0414
H 1.9370 -1.1718 -1.0275
H -1.8108 0.8567 1.4336
H 0.8193 -2.3774 -0.4033
C 1.3039 -1.4263 -0.1765

C/N=C(/C)COc1ccccc1, C10H13NO:

Rotational constants (GHz): 1.986, 0.535, 0.494

25
C/N=C(/C)COc1ccccc1 C10H13NO
H -0.6911 -0.5366 -2.5548
C -2.1809 -0.1452 2.8022
C -1.2647 0.8160 3.2269
H 0.4183 2.0134 2.6564
H 0.5267 1.1503 0.3678
C 1.1162 -0.6554 -1.4263
H 1.0434 -1.7337 0.4262
C -0.2460 0.7914 1.0315
H -2.8398 -1.3783 1.1608
H 0.7246 -2.7112 -0.9924
H 2.7902 1.3889 -3.2791
H 1.1103 0.9312 -3.5648
H 2.3866 -2.1615 -0.6582
H -2.9333 -0.5152 3.4842
C -0.3161 -0.1819 -1.5934
N 2.1107 -0.0864 -1.9822
C -1.1701 -0.1641 0.6183
C 1.3361 -1.8925 -0.6118
C -2.1368 -0.6348 1.5075
O -1.2061 -0.7124 -0.6307
H -0.3711 0.9084 -1.5985
C 1.8638 1.1006 -2.7919
C -0.3044 1.2749 2.3389
H -1.2989 1.1940 4.2379
H 1.5325 1.9402 -2.1746

C/N=C(/C)Cc1ccc(C)cc1, C11H15N:

Rotational constants (GHz): 2.004, 0.489, 0.449

27
C/N=C(/C)Cc1ccc(C)cc1 C11H15N
H 1.7317 1.4642 2.9057
H 1.3181 -2.2405 -2.8233
C 1.0341 0.9857 2.2302
H -1.3993 -0.7456 -0.1982
H 1.9405 1.8354 0.4835
C -0.7197 -0.2430 0.4779
C 0.2770 -0.4480 -2.3214
H -1.6126 -1.1050 2.2220
H 0.8469 0.0403 4.7341
H 2.3286 -0.7787 -2.8338
N -0.7453 -0.8711 -2.9520
H -2.8055 -0.8088 -2.8052
C 1.5148 -1.2972 -2.3236
C 0.3924 0.8348 -1.5228
C 1.1527 1.1954 0.8606
H -0.7796 0.7067 4.6573
C -0.8363 -0.4503 1.8471
H 1.8428 -1.4839 -1.2996
C 0.0354 0.1626 2.7463
C -1.9829 -0.1146 -2.9684
H -2.1201 0.3154 -3.9608
C 0.2750 0.5890 -0.0353
H -0.5324 -1.0221 4.4473
C -0.1130 -0.0420 4.2275
H 1.3683 1.2773 -1.7291
H -0.3553 1.5605 -1.8393
H -2.0564 0.6834 -2.2268